Tautomers, calculated (gas phase, 298.15 K, from a machine-learned potential, ±3 kJ/mol):

| tautomer A | tautomer B | ΔH (A to B) (kJ/mol) | ΔG (A to B) (kJ/mol) |
| --- | --- | --- | --- |
| CSc1cccc(S(=O)(=O)NCOC(C)=O)c1 | C=C(O)OCNS(=O)(=O)c1cccc(SC)c1 | 124 | 125 |
| N#Cc1cccc(S(=O)(=O)NCC(=O)O)c1 | N#Cc1cccc(S(=O)(=O)NC=C(O)O)c1 | 83 | 84 |
| N#Cc1cccc(S(=O)(=O)NCC(N)=O)c1 | N#Cc1cccc(S(=O)(=O)NC=C(N)O)c1 | 90 | 92 |
| N#Cc1cccc(S(=O)(=O)NCC(N)=O)c1 | N#Cc1cccc(S(=O)(=O)NCC(=N)O)c1 | 59 | 61 |
| N#Cc1cccc(S(=O)(=O)NCC=O)c1 | N#Cc1cccc(S(=O)(=O)NC=CO)c1 | 18 | 21 |
| N#Cc1cccc(S(=O)(=O)NC[N+](=O)[O-])c1 | N#Cc1cccc(S(=O)(=O)NC=[N+]([O-])O)c1 | 51 | 49 |
| NC(=O)CNS(=O)(=O)c1cccc(C(=O)O)c1 | NC(O)=CNS(=O)(=O)c1cccc(C(=O)O)c1 | 75 | 78 |
| NC(=O)CNS(=O)(=O)c1cccc(C(=O)O)c1 | N=C(O)CNS(=O)(=O)c1cccc(C(=O)O)c1 | 53 | 56 |
| NC(=O)CNS(=O)(=O)c1cccc(C=O)c1 | N=C(O)CNS(=O)(=O)c1cccc(C=O)c1 | 58 | 56 |
| NC(=O)CNS(=O)(=O)c1cccc(C=O)c1 | NC(O)=CNS(=O)(=O)c1cccc(C=O)c1 | 98 | 97 |
| NC(=O)CNS(=O)(=O)c1cccc(CO)c1 | N=C(O)CNS(=O)(=O)c1cccc(CO)c1 | 59 | 56 |
| NC(=O)CNS(=O)(=O)c1cccc(CO)c1 | NC(O)=CNS(=O)(=O)c1cccc(CO)c1 | 100 | 92 |
| NC(=O)CNS(=O)(=O)c1cccc(Cl)c1 | N=C(O)CNS(=O)(=O)c1cccc(Cl)c1 | 54 | 56 |
| NC(=O)CNS(=O)(=O)c1cccc(Cl)c1 | NC(O)=CNS(=O)(=O)c1cccc(Cl)c1 | 94 | 95 |
| NC(=O)CNS(=O)(=O)c1cccc(O)c1 | NC(O)=CNS(=O)(=O)c1cccc(O)c1 | 95 | 95 |
| NC(=O)CNS(=O)(=O)c1cccc(O)c1 | N=C(O)CNS(=O)(=O)C1=CC=CC(=O)C1 | 127 | 125 |
| NC(=O)CNS(=O)(=O)c1cccc(O)c1 | N=C(O)CNS(=O)(=O)c1cccc(O)c1 | 53 | 54 |
| NC(=O)CNS(=O)(=O)c1cccc(O)c1 | NC(=O)CNS(=O)(=O)C1=CC=CC(=O)C1 | 74 | 71 |
| NC(=O)CNS(=O)(=O)c1cccc(S)c1 | NC(=O)CNS(=O)(=O)C1=CC=CC(=S)C1 | 97 | 98 |
| NC(=O)CNS(=O)(=O)c1cccc(S)c1 | N=C(O)CNS(=O)(=O)C1=CC=CC(=S)C1 | 153 | 156 |
| NC(=O)CNS(=O)(=O)c1cccc(S)c1 | NC(O)=CNS(=O)(=O)c1cccc(S)c1 | 88 | 89 |
| NC(=O)CNS(=O)(=O)c1cccc(S)c1 | N=C(O)CNS(=O)(=O)c1cccc(S)c1 | 54 | 55 |
| NC(=O)c1cccc(S(=O)(=O)NCC(=O)O)c1 | N=C(O)c1cccc(S(=O)(=O)NC=C(O)O)c1 | 135 | 135 |
| NC(=O)c1cccc(S(=O)(=O)NCC(=O)O)c1 | NC(=O)c1cccc(S(=O)(=O)NC=C(O)O)c1 | 85 | 83 |
| NC(=O)c1cccc(S(=O)(=O)NCC(=O)O)c1 | N=C(O)c1cccc(S(=O)(=O)NCC(=O)O)c1 | 53 | 51 |